Torsional energies (computed, isolated molecules, the rest relaxed at each angle, atoms numbered as in the SMILES, hydrogens last, machine-learned potential, ±0.4 kJ/mol)

C=Cc1cccc([C@@H]2CO2)c1

C6-C7-C8-C9 angle (degrees): relative energy (kJ/mol)
- 0: 8.4
- 30: 1.9
- 60: 0.8
- 90: 5.3
- 120: 9.2
- 150: 10.0
- 180: 8.6
- 210: 2.0
- 240: 0.1
- 270: 4.5
- 300: 9.4
- 330: 10.3

C[C@@H]1CC[C@@H](C=O)C1

C4-C5-C6-O7 angle (degrees): relative energy (kJ/mol)
- 0: 0.0
- 30: 2.7
- 60: 7.3
- 90: 4.1
- 120: 0.7
- 150: 3.4
- 180: 7.6
- 210: 5.7
- 240: 2.2
- 270: 4.4
- 300: 8.1
- 330: 3.0